# Calculated geometry (isolated molecules, Å, at the energy minimum)

16
C4H5BBrFN2O2
C 1.781 -0.499 0.247
N 0.222 0.047 -1.243
H -1.544 0.642 -1.239
N 0.485 -0.158 0.060
F 3.638 -0.788 -1.259
C 1.366 -0.161 -1.899
C -0.544 -0.051 1.084
H -3.716 0.924 1.309
Br 2.521 -0.870 1.900
H 1.417 -0.055 -2.967
B -1.968 0.487 0.612
H -0.680 -1.031 1.545
O -2.302 0.809 -0.652
H -0.173 0.606 1.873
C 2.369 -0.506 -0.997
O -2.869 0.604 1.625

Structure: OB(O)Cn1ncc(F)c1Br

27
C5H7BF2N8O3S
N -0.260 -3.557 2.488
O 0.884 -4.015 1.885
H -3.847 0.608 -0.417
C 1.052 -1.011 -1.036
N 0.812 1.312 1.067
H -0.307 0.085 2.260
H 0.754 -0.113 -1.571
F 2.275 -0.821 -0.475
O -3.029 0.635 0.081
H -1.237 1.340 1.416
B -2.138 -0.294 -0.352
C 1.503 3.706 -1.689
N -0.113 2.528 -0.723
N -0.667 -2.542 1.864
S 2.415 2.888 -0.467
F 1.191 -2.047 -1.885
N 0.050 -1.305 -0.069
O -2.477 -1.190 -1.322
N 0.239 3.434 -1.695
C 0.228 -2.332 0.835
H 1.656 0.830 1.319
H 1.964 4.384 -2.387
N 1.191 -3.207 0.825
N -0.839 -0.291 0.264
C 0.908 2.166 0.001
C -0.431 0.620 1.318
H -1.779 -1.811 -1.536

Structure: OB(O)N(CNc1nncs1)N(c1nnon1)C(F)F

34
C14H12BFN4O2
H -0.705 -2.726 1.578
C 1.291 1.068 -2.053
H 1.985 -1.155 1.958
H 1.083 -2.351 0.185
B -1.177 -1.491 -1.935
H 0.843 0.252 -2.607
H -3.274 -0.006 3.666
C 1.709 0.899 -0.707
C -2.734 0.559 1.667
C -1.263 -1.800 1.607
F 2.126 4.328 -2.656
N 2.657 0.803 1.927
O -2.531 -1.413 -2.115
O -0.388 -1.751 -3.029
C -1.271 -0.964 0.490
N -0.536 -1.305 -0.678
C 2.305 2.019 -0.108
H 1.314 -1.795 -1.463
N 2.456 3.199 -0.769
C -1.977 -1.451 2.747
C -2.718 -0.274 2.779
H 3.231 2.766 1.693
C -2.003 0.222 0.531
C 2.065 -0.272 1.336
C 0.899 -1.517 -0.497
H -1.961 -2.104 3.608
C 1.581 -0.293 0.052
H -0.921 -1.880 -3.814
C 2.767 1.905 1.229
C 2.008 3.197 -1.984
H -1.983 0.883 -0.326
N 1.435 2.207 -2.692
H -3.017 -1.239 -1.307
H -3.296 1.481 1.686

Structure: OB(O)N(Cc1cncc2nc(F)ncc12)c1ccccc1

31
C11H12BN3O4
B -0.280 -0.642 -3.284
C 0.482 2.184 1.345
H 3.009 0.184 1.379
C -0.338 -2.832 -0.186
H 1.809 0.351 2.662
H -0.420 0.631 2.560
C 0.181 -2.964 1.097
C 0.228 3.450 0.820
O -0.849 -0.812 -4.509
N -0.900 4.104 1.063
H 0.817 0.808 -3.908
C 1.133 -0.766 0.957
C 0.910 -1.937 1.678
H 0.970 3.928 0.192
C 0.621 -0.619 -0.323
O -1.565 -2.506 -2.568
C 1.951 0.339 1.578
N -0.664 -1.488 -2.186
C -0.121 -1.654 -0.903
H 1.297 -2.041 2.684
H -0.900 -3.637 -0.630
O 1.678 1.625 1.038
H 0.003 -3.878 1.646
H 0.788 0.298 -0.867
O 0.648 0.337 -3.090
H -1.430 -1.576 -4.514
H -2.707 4.006 2.050
H -2.396 -2.266 -2.142
C -0.514 1.619 2.133
N -1.653 2.275 2.387
C -1.787 3.478 1.843

Structure: OB(O)N(O)c1cccc(COc2cncnc2)c1